# Calculated bond strengths (gas phase, 298.15 K, some bonds left out, ±1.8 kJ/mol)

## C=CC(=C)SC

| bond | radicals formed | bond dissociation enthalpy (kJ/mol) |
| --- | --- | --- |
| C-H | [CH]=CC(=C)SC + [H] (hydrogen atom) | 468 |
| C-H | [CH]=C(C=C)SC + [H] (hydrogen atom) | 462 |
| C-C | [CH]=C (vinyl radical) + C=[C]SC | 447 |
| C-H | C=[C]C(=C)SC + [H] (hydrogen atom) | 424 |
| C-H | [CH2]SC(=C)C=C + [H] (hydrogen atom) | 394 |
| C-S | C=[C]C=C + C[S] | 311 |
| C-S | C=CC(=C)[S] + [CH3] (methyl radical) | 282 |

## Cc1cccc(Cc2ccccc2)n1

| bond | radicals formed | bond dissociation enthalpy (kJ/mol) |
| --- | --- | --- |
| C-H | Cc1cc[c]c(Cc2ccccc2)n1 + [H] (hydrogen atom) | 473 |
| C-H | Cc1[c]ccc(Cc2ccccc2)n1 + [H] (hydrogen atom) | 472 |
| C-H | Cc1cccc(Cc2cc[c]cc2)n1 + [H] (hydrogen atom) | 471 |
| C-H | Cc1cccc(Cc2c[c]ccc2)n1 + [H] (hydrogen atom) | 470 |
| C-H | Cc1cccc(Cc2[c]cccc2)n1 + [H] (hydrogen atom) | 469 |
| C-H | Cc1c[c]cc(Cc2ccccc2)n1 + [H] (hydrogen atom) | 466 |
| C-C | [CH3] (methyl radical) + [c]1cccc(Cc2ccccc2)n1 | 417 |
| C-C | [CH2]c1cccc(C)n1 + [c]1ccccc1 (phenyl radical) | 384 |
| C-H | [CH2]c1cccc(Cc2ccccc2)n1 + [H] (hydrogen atom) | 379 |
| C-H | Cc1cccc([CH]c2ccccc2)n1 + [H] (hydrogen atom) | 342 |

## CC#CC1C=C1

| bond | radicals formed | bond dissociation enthalpy (kJ/mol) |
| --- | --- | --- |
| C-C | [C]#CC + [CH]1C=C1 | 524 |
| C-C | [CH3] (methyl radical) + [C]#CC1C=C1 | 515 |
| C-H | CC#CC1[C]=C1 + [H] (hydrogen atom) | 448 |
| C-H | CC#C[C]1C=C1 + [H] (hydrogen atom) | 395 |
| C-H | [CH2]C#CC1C=C1 + [H] (hydrogen atom) | 375 |

## CC(C)(C)CCBr

| bond | radicals formed | bond dissociation enthalpy (kJ/mol) |
| --- | --- | --- |
| C-H | [CH2]C(C)(C)CCBr + [H] (hydrogen atom) | 426 |
| C-H | CC(C)(C)C[CH]Br + [H] (hydrogen atom) | 410 |
| C-H | CC(C)(C)[CH]CBr + [H] (hydrogen atom) | 400 |
| C-C | [CH2]C(C)(C)C + [CH2]Br | 374 |
| C-C | [CH3] (methyl radical) + C[C](C)CCBr | 362 |
| C-C | C[C](C)C (tert-butyl radical) + [CH2]CBr | 351 |
| C-Br | [CH2]CC(C)(C)C + [Br] (bromine atom) | 295 |

## NC(=O)c1ccc2c(S)c[nH]c2c1

| bond | radicals formed | bond dissociation enthalpy (kJ/mol) |
| --- | --- | --- |
| C-H | NC(=O)c1ccc2c(S)[c][nH]c2c1 + [H] (hydrogen atom) | 503 |
| C-H | NC(=O)c1c[c]c2c(S)c[nH]c2c1 + [H] (hydrogen atom) | 478 |
| C-H | NC(=O)c1[c]c2[nH]cc(S)c2cc1 + [H] (hydrogen atom) | 472 |
| C-H | NC(=O)c1[c]cc2c(S)c[nH]c2c1 + [H] (hydrogen atom) | 465 |
| N-H | [NH]C(=O)c1ccc2c(S)c[nH]c2c1 + [H] (hydrogen atom) | 461 |
| C-C | N[C]=O + Sc1c[nH]c2c[c]ccc12 | 426 |
| C-N | [NH2] (amino radical) + O=[C]c1ccc2c(S)c[nH]c2c1 | 410 |
| C-S | NC(=O)c1ccc2[c]c[nH]c2c1 + [SH] (sulfanyl radical) | 399 |
| N-H | NC(=O)c1ccc2c(c1)[N]C=C2S + [H] (hydrogen atom) | 367 |
| S-H | NC(=O)c1ccc2c([S])c[nH]c2c1 + [H] (hydrogen atom) | 314 |

## CC(C)CC=Cc1cccc(C(=O)O)c1

| bond | radicals formed | bond dissociation enthalpy (kJ/mol) |
| --- | --- | --- |
| C-C | [CH]=CCC(C)C + O=C(O)c1c[c]ccc1 | 491 |
| C-H | CC(C)CC=Cc1cc[c]c(C(=O)O)c1 + [H] (hydrogen atom) | 478 |
| C-H | CC(C)CC=Cc1[c]c(C(=O)O)ccc1 + [H] (hydrogen atom) | 473 |
| C-H | CC(C)CC=Cc1[c]ccc(C(=O)O)c1 + [H] (hydrogen atom) | 473 |
| C-H | CC(C)CC=Cc1c[c]cc(C(=O)O)c1 + [H] (hydrogen atom) | 473 |
| C-O | CC(C)CC=Cc1cccc([C]=O)c1 + [OH] (hydroxyl radical) | 458 |
| O-H | CC(C)CC=Cc1cccc(C([O])=O)c1 + [H] (hydrogen atom) | 457 |
| C-H | CC(C)C[C]=Cc1cccc(C(=O)O)c1 + [H] (hydrogen atom) | 451 |
| C-C | CC(C)CC=Cc1c[c]ccc1 + O=[C]O | 447 |
| C-H | CC(C)CC=[C]c1cccc(C(=O)O)c1 + [H] (hydrogen atom) | 440 |
| C-H | [CH2]C(C)CC=Cc1cccc(C(=O)O)c1 + [H] (hydrogen atom) | 426 |
| C-C | [CH2]C(C)C + [CH]=Cc1cccc(C(=O)O)c1 | 425 |
| C-H | C[C](C)CC=Cc1cccc(C(=O)O)c1 + [H] (hydrogen atom) | 407 |
| C-C | [CH3] (methyl radical) + C[CH]CC=Cc1cccc(C(=O)O)c1 | 372 |
| C-H | CC(C)[CH]C=Cc1cccc(C(=O)O)c1 + [H] (hydrogen atom) | 342 |
| C-C | C[CH]C (isopropyl radical) + [CH2]C=Cc1cccc(C(=O)O)c1 | 290 |

## NC=CCBr

| bond | radicals formed | bond dissociation enthalpy (kJ/mol) |
| --- | --- | --- |
| C-H | NC=[C]CBr + [H] (hydrogen atom) | 468 |
| C-H | N[C]=CCBr + [H] (hydrogen atom) | 451 |
| C-N | [NH2] (amino radical) + [CH]=CCBr | 438 |
| C-C | [CH]=CN + [CH2]Br | 435 |
| N-H | [NH]C=CCBr + [H] (hydrogen atom) | 370 |
| C-H | NC=C[CH]Br + [H] (hydrogen atom) | 360 |
| C-Br | [CH2]C=CN + [Br] (bromine atom) | 232 |